Isomers, computed (isolated molecules, 298.15 K, machine-learned potential, ±1.1 kJ/mol)

C11H14O

{"isomer": "C=C/C=C(/C(=C)C)C(=O)C1CC1", "delta_h_relative_to_the_lowest_isomer_listed_kj_per_mol": 0.5}
{"isomer": "C=C/C=C(\\C(=C)C)C(=O)C1CC1", "delta_h_relative_to_the_lowest_isomer_listed_kj_per_mol": 0.0}

C15H21NO

{"isomer": "C=C[C@H](OC/C=C/C(C)C)c1ccc(N)cc1", "delta_h_relative_to_the_lowest_isomer_listed_kj_per_mol": 0.0}
{"isomer": "C=C[C@H](OC/C=C\\C(C)C)c1ccc(N)cc1", "delta_h_relative_to_the_lowest_isomer_listed_kj_per_mol": 6.6}

C20H28N2O2

{"isomer": "CC(=O)N[C@H]1CC[C@@H](NC(=O)CCCc2ccccc2)[C@H]2CC[C@H]21", "delta_h_relative_to_the_lowest_isomer_listed_kj_per_mol": 18.8}
{"isomer": "CC(=O)N[C@H]1CC[C@H](NC(=O)CCCc2ccccc2)[C@H]2CC[C@H]21", "delta_h_relative_to_the_lowest_isomer_listed_kj_per_mol": 0.0}
{"isomer": "CC(=O)N[C@H]1CC[C@H](NC(=O)CCCc2ccccc2)[C@H]2CC[C@@H]21", "delta_h_relative_to_the_lowest_isomer_listed_kj_per_mol": 18.9}
{"isomer": "CC(=O)N[C@H]1CC[C@@H](NC(=O)CCCc2ccccc2)[C@H]2CC[C@@H]21", "delta_h_relative_to_the_lowest_isomer_listed_kj_per_mol": 26.3}

C13H23BO4S2

{"isomer": "CC(=O)[C@H]1SCCSC[C@H]1[C@@H](B(O)O)C1CCOCC1", "delta_h_relative_to_the_lowest_isomer_listed_kj_per_mol": 24.4}
{"isomer": "CC(=O)[C@H]1SCCSC[C@@H]1[C@H](B(O)O)C1CCOCC1", "delta_h_relative_to_the_lowest_isomer_listed_kj_per_mol": 0.0}

C5H11NOSi

{"isomer": "NC/C=C\\C(=O)C[SiH3]", "delta_h_relative_to_the_lowest_isomer_listed_kj_per_mol": 7.5}
{"isomer": "NC/C=C/C(=O)C[SiH3]", "delta_h_relative_to_the_lowest_isomer_listed_kj_per_mol": 0.0}

C12H22BBrO3

{"isomer": "CC(C)(C)C(=O)[C@]1(C)[C@@H](Br)CCC[C@H]1B(O)O", "delta_h_relative_to_the_lowest_isomer_listed_kj_per_mol": 3.6}
{"isomer": "CC(C)(C)C(=O)[C@]1(C)[C@H](Br)CCC[C@@H]1B(O)O", "delta_h_relative_to_the_lowest_isomer_listed_kj_per_mol": 16.6}
{"isomer": "CC(C)(C)C(=O)[C@]1(C)[C@H](B(O)O)CCC[C@H]1Br", "delta_h_relative_to_the_lowest_isomer_listed_kj_per_mol": 8.2}
{"isomer": "CC(C)(C)C(=O)[C@@]1(C)[C@H](B(O)O)CCC[C@H]1Br", "delta_h_relative_to_the_lowest_isomer_listed_kj_per_mol": 0.0}